Effects of one substituent, computed (isolated molecules, 298.15 K, machine-learned potential, ±0.03 eV)

Bond dissociation enthalpy

substituent: molecule; product; bond dissociation enthalpy (eV)
ethynyl: C#CC(NC(=O)c1ccccc1)C(N)=O; C#C[CH]C(N)=O + [NH]C(=O)c1ccccc1; 3.410
methoxycarbonyl: COC(=O)C(NC(=O)c1ccccc1)C(N)=O; COC(=O)[CH]C(N)=O + [NH]C(=O)c1ccccc1; 3.831
methoxy: COC(NC(=O)c1ccccc1)C(N)=O; CO[CH]C(N)=O + [NH]C(=O)c1ccccc1; 3.854
carbamoyl: NC(=O)C(NC(=O)c1ccccc1)C(N)=O; NC(=O)[CH]C(N)=O + [NH]C(=O)c1ccccc1; 3.949
methyl: CC(NC(=O)c1ccccc1)C(N)=O; C[CH]C(N)=O + [NH]C(=O)c1ccccc1; 3.958

Deprotonation enthalpy

substituent: molecule; product; deprotonation enthalpy (eV)
hydroxy: NC(O)C(=O)NCCO; NC(O)C(=O)[N-]CCO; 14.936
acetoxy: CC(=O)OC(N)C(=O)NCCO; CC(=O)OC(N)C(=O)[N-]CCO; 14.951
tert-butyl: CC(C)(C)C(N)C(=O)NCCO; CC(C)(C)C(N)C(=O)[N-]CCO; 15.037
dimethylamino: CN(C)C(N)C(=O)NCCO; CN(C)C(N)C(=O)[N-]CCO; 15.052
methoxymethyl: COCC(N)C(=O)NCCO; COCC(N)C(=O)[N-]CCO; 15.110

Proton affinity

substituent: molecule; product; proton affinity (eV)
fluoro: N#CCNC(=O)C(N)F; N#CCNC(=[OH+])C(N)F; 8.774
hydroxy: N#CCNC(=O)C(N)O; N#CCNC(=[OH+])C(N)O; 8.913
mercapto: N#CCNC(=O)C(N)S; N#CCNC(=[OH+])C(N)S; 8.990
vinyl: C=CC(N)C(=O)NCC#N; C=CC(N)C(=[OH+])NCC#N; 9.189
benzyl: N#CCNC(=O)C(N)Cc1ccccc1; N#CCNC(=[OH+])C(N)Cc1ccccc1; 9.368